Heats of reaction, computed (isolated molecules, 298.15 K, machine-learned potential, ±0.03 eV):

| reaction | reaction enthalpy (eV) |
| --- | --- |
| NCc1cc(F)cc(Cc2ccccc2)n1 + ClCl → NCc1cc(F)cc(Cc2ccccc2Cl)n1 + Cl | -1.310 |
| NCc1cc(F)cc(Cc2ccccc2)n1 + C → CN + Cc1cc(F)cc(Cc2ccccc2)n1 | 0.180 |
| NCc1cc(F)cc(Cc2ccccc2)n1 + O[N+](=O)[O-] → NCc1cc(F)cc(Cc2ccccc2[N+](=O)[O-])n1 + O | -1.267 |
| NCc1cc(F)cc(Cc2ccccc2)n1 + ClCl → NCc1cc(F)cc(C(Cl)c2ccccc2)n1 + Cl | -1.192 |
| NCc1cc(F)cc(Cc2ccccc2)n1 + O[N+](=O)[O-] → NCc1cc(F)c([N+](=O)[O-])c(Cc2ccccc2)n1 + O | -0.940 |
| NCc1cc(F)cc(Cc2ccccc2)n1 + ClCl → NCc1cc(F)cc(Cc2cccc(Cl)c2)n1 + Cl | -1.282 |
| NCc1cc(F)cc(Cc2ccccc2)n1 + ClCl → NC(Cl)c1cc(F)cc(Cc2ccccc2)n1 + Cl | -1.500 |
| NCc1cc(F)nc(F)c1 + O[N+](=O)[O-] → NCc1cc(F)nc(F)c1[N+](=O)[O-] + O | -0.919 |
| NCc1cc(F)nc(F)c1 + C → CN + Cc1cc(F)nc(F)c1 | 0.170 |
| NCc1cc(F)nc(F)c1 + ClCl → NC(Cl)c1cc(F)nc(F)c1 + Cl | -1.408 |
| NCc1cc(F)nc(F)c1 + ClCl → NCc1cc(F)nc(F)c1Cl + Cl | -1.123 |
| NCc1cc(S)cc(C(F)(F)F)n1 + C → CN + Cc1cc(S)cc(C(F)(F)F)n1 | 0.208 |
| NCc1cc(S)cc(C(F)(F)F)n1 + O[N+](=O)[O-] → NCc1cc(S)c([N+](=O)[O-])c(C(F)(F)F)n1 + O | -0.833 |
| NCc1cc(S)cc(C(F)(F)F)n1 + C → Cc1cc(S)cc(CN)n1 + FC(F)F | 0.110 |
| NCc1cc(S)cc(C(F)(F)F)n1 + ClCl → NCc1cc(S)c(Cl)c(C(F)(F)F)n1 + Cl | -1.053 |
| NCc1cc(S)cc(C(F)(F)F)n1 + ClCl → NCc1nc(C(F)(F)F)cc(S)c1Cl + Cl | -1.224 |
| NCc1cc(S)cc(C(F)(F)F)n1 + ClCl → NC(Cl)c1cc(S)cc(C(F)(F)F)n1 + Cl | -1.425 |
| NCc1cc(S)cc(C(F)(F)F)n1 + O[N+](=O)[O-] → NCc1nc(C(F)(F)F)cc(S)c1[N+](=O)[O-] + O | -1.000 |
| Nc1cc(F)nc(S)c1 + O[N+](=O)[O-] → Nc1cc(S)nc(F)c1[N+](=O)[O-] + O | -1.059 |
| Nc1cc(F)nc(S)c1 + ClCl → Nc1cc(F)nc(S)c1Cl + Cl | -1.256 |
| Nc1cc(F)nc(S)c1 + O[N+](=O)[O-] → Nc1cc(F)nc(S)c1[N+](=O)[O-] + O | -1.220 |
| Nc1cc(F)nc(S)c1 + ClCl → Nc1cc(S)nc(F)c1Cl + Cl | -1.171 |
| Nc1cc([N+](=O)[O-])cc(S)n1 + ClCl → Nc1nc(S)cc([N+](=O)[O-])c1Cl + Cl | -0.992 |
| Nc1cc([N+](=O)[O-])cc(S)n1 + 3 [H][H] → Nc1cc(N)nc(S)c1 + 2 O | -4.951 |
| Nc1cc([N+](=O)[O-])cc(S)n1 + ClCl → Nc1cc([N+](=O)[O-])c(Cl)c(S)n1 + Cl | -0.938 |
| Nc1cc([N+](=O)[O-])cc(S)n1 + O[N+](=O)[O-] → Nc1cc([N+](=O)[O-])c([N+](=O)[O-])c(S)n1 + O | -0.762 |
| Nc1cc([N+](=O)[O-])cc(S)n1 + O[N+](=O)[O-] → Nc1nc(S)cc([N+](=O)[O-])c1[N+](=O)[O-] + O | -0.906 |
| O=C(O)c1cc(-c2ccccc2)cc(Br)n1 + C → Cc1cc(-c2ccccc2)cc(Br)n1 + O=CO | 0.342 |
| O=C(O)c1cc(-c2ccccc2)cc(Br)n1 + O[N+](=O)[O-] → O=C(O)c1cc(-c2cccc([N+](=O)[O-])c2)cc(Br)n1 + O | -1.252 |
| O=C(O)c1cc(-c2ccccc2)cc(Br)n1 → Brc1cc(-c2ccccc2)ccn1 + O=C=O | -0.154 |
| O=C(O)c1cc(-c2ccccc2)cc(Br)n1 + CO → COC(=O)c1cc(-c2ccccc2)cc(Br)n1 + O | -0.093 |
| O=C(O)c1cc(-c2ccccc2)cc(Br)n1 + ClCl → O=C(O)c1cc(-c2ccc(Cl)cc2)cc(Br)n1 + Cl | -1.249 |
| O=C(O)c1cc(-c2ccccc2)cc(Br)n1 + Cl → O=C(O)c1cc(-c2ccccc2)cc(Cl)n1 + Br | 0.026 |
| O=C(O)c1cc(-c2ccccc2)cc(Br)n1 + CN → CNC(=O)c1cc(-c2ccccc2)cc(Br)n1 + O | -0.447 |
| O=C(O)c1cc(-c2ccccc2)cc(Br)n1 + O[N+](=O)[O-] → O=C(O)c1nc(Br)cc(-c2ccccc2)c1[N+](=O)[O-] + O | -0.761 |